Acidities (calculated, isolated molecules, 298.15 K, from a machine-learned potential, ±0.018 eV)

CC(=O)OCCN

ion formed	atom	deprotonation enthalpy (eV)
[CH2-]C(=O)OCCN	C	16.020
CC(=O)OCC[NH-]	N	16.868

CC(=O)OCF

ion formed	atom	deprotonation enthalpy (eV)
[CH2-]C(=O)OCF	C	15.750

CC(=O)OCN

ion formed	atom	deprotonation enthalpy (eV)
[CH2-]C(=O)OCN	C	16.128